Computed enthalpies of isomers of C8H10O (isolated molecules, 298.15 K, machine-learned potential, ±0.19 kcal/mol):

| isomer | ΔH relative to the lowest isomer listed (kcal/mol) |
| --- | --- |
| C#C/C=C/C(=O)CCC | 0.0 |
| C#C/C=C\C(=O)CCC | 1.7 |